**Bond lengths and angles, computed (gas phase, atoms numbered as in the SMILES, hydrogens last)**

**C=C(/C=C\Oc1ccccc1)CC(C)=O**

| bond | length (Å) |
| --- | --- |
| C1=C2 | 1.341 |
| C2-C3 | 1.460 |
| C3=C4 | 1.336 |
| C4-O5 | 1.373 |
| O5-C6 | 1.378 |
| C6:C7 | 1.389 |
| C7:C8 | 1.392 |
| C8:C9 | 1.390 |
| C9:C10 | 1.392 |
| C10:C11 | 1.389 |
| C2-C12 | 1.501 |
| C12-C13 | 1.520 |
| C13-C14 | 1.506 |
| C13=O15 | 1.210 |
| C11:C6 | 1.390 |

| angle | value (degrees) |
| --- | --- |
| C1-C2-C3 | 119.3 |
| C1-C2-C12 | 120.6 |
| C3-C2-C12 | 120.1 |
| C2-C3-C4 | 128.7 |
| C3-C4-O5 | 123.4 |
| C4-O5-C6 | 115.9 |
| O5-C6-C7 | 121.7 |
| O5-C6-C11 | 117.0 |
| C7-C6-C11 | 121.3 |
| C6-C7-C8 | 118.9 |
| C7-C8-C9 | 120.6 |
| C8-C9-C10 | 119.7 |
| C9-C10-C11 | 120.4 |
| C10-C11-C6 | 119.2 |

**C=C(/C=C/Oc1ccccc1)N(C)C**

| bond | length (Å) |
| --- | --- |
| C1=C2 | 1.346 |
| C2-C3 | 1.465 |
| C3=C4 | 1.334 |
| C4-O5 | 1.367 |
| O5-C6 | 1.372 |
| C6:C7 | 1.391 |
| C7:C8 | 1.387 |
| C8:C9 | 1.393 |
| C9:C10 | 1.388 |
| C10:C11 | 1.393 |
| C2-N12 | 1.411 |
| N12-C13 | 1.460 |
| N12-C14 | 1.449 |
| C11:C6 | 1.390 |

| angle | value (degrees) |
| --- | --- |
| C1-C2-C3 | 119.5 |
| C1-C2-N12 | 123.8 |
| C3-C2-N12 | 116.5 |
| C2-C3-C4 | 123.6 |
| C3-C4-O5 | 120.4 |
| C4-O5-C6 | 117.3 |
| O5-C6-C7 | 116.2 |
| O5-C6-C11 | 123.0 |
| C7-C6-C11 | 120.8 |
| C6-C7-C8 | 119.5 |
| C7-C8-C9 | 120.5 |
| C8-C9-C10 | 119.5 |
| C9-C10-C11 | 120.7 |
| C10-C11-C6 | 119.1 |

**C=C(/C=C\Oc1ccccc1)OC**

| bond | length (Å) |
| --- | --- |
| C1=C2 | 1.342 |
| C2-C3 | 1.461 |
| C3=C4 | 1.336 |
| C4-O5 | 1.363 |
| O5-C6 | 1.375 |
| C6:C7 | 1.389 |
| C7:C8 | 1.392 |
| C8:C9 | 1.389 |
| C9:C10 | 1.393 |
| C10:C11 | 1.388 |
| C2-O12 | 1.366 |
| O12-C13 | 1.412 |
| C11:C6 | 1.390 |

| angle | value (degrees) |
| --- | --- |
| C1-C2-C3 | 126.6 |
| C1-C2-O12 | 124.6 |
| C3-C2-O12 | 108.8 |
| C2-C3-C4 | 128.8 |
| C3-C4-O5 | 123.2 |
| C4-O5-C6 | 117.1 |
| O5-C6-C7 | 122.4 |
| O5-C6-C11 | 116.6 |
| C7-C6-C11 | 121.0 |
| C6-C7-C8 | 119.0 |
| C7-C8-C9 | 120.6 |
| C8-C9-C10 | 119.6 |
| C9-C10-C11 | 120.4 |
| C10-C11-C6 | 119.3 |

**C=C(/C=C/P(C)C)C(F)(F)F**

| bond | length (Å) |
| --- | --- |
| C1=C2 | 1.338 |
| C2-C3 | 1.462 |
| C3=C4 | 1.341 |
| C4-P5 | 1.815 |
| P5-C6 | 1.839 |
| P5-C7 | 1.839 |
| C2-C8 | 1.504 |
| C8-F9 | 1.340 |
| C8-F10 | 1.340 |
| C8-F11 | 1.334 |

| angle | value (degrees) |
| --- | --- |
| C1-C2-C3 | 121.8 |
| C1-C2-C8 | 119.4 |
| C3-C2-C8 | 118.8 |
| C2-C3-C4 | 127.1 |
| C3-C4-P5 | 121.4 |
| C4-P5-C6 | 98.6 |
| C4-P5-C7 | 98.5 |
| C6-P5-C7 | 98.3 |
| C2-C8-F9 | 111.6 |
| C2-C8-F10 | 111.6 |
| C2-C8-F11 | 112.5 |
| F9-C8-F10 | 106.9 |
| F9-C8-F11 | 106.9 |
| F10-C8-F11 | 106.9 |

**C=C(/C=C/P(C)C)C1CCC1**

| bond | length (Å) |
| --- | --- |
| C1=C2 | 1.342 |
| C2-C3 | 1.464 |
| C3=C4 | 1.343 |
| C4-P5 | 1.811 |
| P5-C6 | 1.840 |
| P5-C7 | 1.840 |
| C2-C8 | 1.496 |
| C8-C9 | 1.543 |
| C9-C10 | 1.544 |
| C10-C11 | 1.542 |
| C11-C8 | 1.554 |

| angle | value (degrees) |
| --- | --- |
| C1-C2-C3 | 119.0 |
| C1-C2-C8 | 122.6 |
| C3-C2-C8 | 118.4 |
| C2-C3-C4 | 125.8 |
| C3-C4-P5 | 121.7 |
| C4-P5-C6 | 99.1 |
| C4-P5-C7 | 99.0 |
| C6-P5-C7 | 98.2 |
| C2-C8-C9 | 120.9 |
| C2-C8-C11 | 119.2 |
| C9-C8-C11 | 87.8 |
| C8-C9-C10 | 88.2 |
| C9-C10-C11 | 88.2 |
| C10-C11-C8 | 87.9 |

**C=C(/C=C\P(C)C)C1CCC1**

| bond | length (Å) |
| --- | --- |
| C1=C2 | 1.338 |
| C2-C3 | 1.471 |
| C3=C4 | 1.343 |
| C4-P5 | 1.819 |
| P5-C6 | 1.844 |
| P5-C7 | 1.840 |
| C2-C8 | 1.496 |
| C8-C9 | 1.542 |
| C9-C10 | 1.545 |
| C10-C11 | 1.543 |
| C11-C8 | 1.552 |

| angle | value (degrees) |
| --- | --- |
| C1-C2-C3 | 122.3 |
| C1-C2-C8 | 123.2 |
| C3-C2-C8 | 114.6 |
| C2-C3-C4 | 126.8 |
| C3-C4-P5 | 126.4 |
| C4-P5-C6 | 99.4 |
| C4-P5-C7 | 97.6 |
| C6-P5-C7 | 97.8 |
| C2-C8-C9 | 121.4 |
| C2-C8-C11 | 118.2 |
| C9-C8-C11 | 88.0 |
| C8-C9-C10 | 88.1 |
| C9-C10-C11 | 88.2 |
| C10-C11-C8 | 87.8 |